Computed vibrations (gas phase, harmonic):

FC(F)C1=CCC[C@@H]1[C@@H]1CO1, C8H10F2O

Harmonic vibrations (cm^-1): 55, 70, 89, 128, 158, 213, 273, 306, 350, 424, 473, 566, 601, 645, 757, 828, 840, 853, 880, 910, 944, 967, 994, 1017, 1072, 1078, 1100, 1110, 1146, 1161, 1176, 1195, 1224, 1257, 1274, 1288, 1293, 1327, 1346, 1372, 1380, 1413, 1462, 1488, 1506, 1537, 1706, 3027, 3035, 3054, 3092, 3106, 3117, 3124, 3128, 3191, 3214
Zero-point energy: 445 kJ/mol
Entropy at 298.15 K (vibrations below 60 cm^-1 counted as 60): 420.5 J/(mol K)
Rotational constants (GHz): 1.206, 1.161, 0.684

FC(F)C1=CCC[C@@H]1[C@H]1CO1, C8H10F2O

Harmonic vibrations (cm^-1): 53, 74, 83, 132, 165, 215, 265, 328, 344, 378, 509, 546, 597, 681, 791, 816, 843, 868, 872, 919, 936, 959, 999, 1030, 1056, 1088, 1101, 1110, 1125, 1161, 1176, 1189, 1223, 1256, 1278, 1285, 1292, 1321, 1335, 1353, 1391, 1442, 1456, 1489, 1507, 1533, 1711, 3034, 3060, 3070, 3087, 3110, 3112, 3114, 3118, 3209, 3218
Zero-point energy: 445 kJ/mol
Entropy at 298.15 K (vibrations below 60 cm^-1 counted as 60): 420.5 J/(mol K)
Rotational constants (GHz): 1.341, 0.973, 0.660

FC(F)C1=CCC[C@@H]1CCl, C7H9ClF2

Harmonic vibrations (cm^-1): 42, 69, 112, 160, 183, 196, 296, 342, 372, 467, 578, 647, 686, 720, 752, 799, 850, 870, 904, 951, 994, 1017, 1062, 1071, 1091, 1113, 1174, 1196, 1212, 1259, 1284, 1300, 1329, 1340, 1355, 1370, 1399, 1414, 1482, 1489, 1503, 1714, 3039, 3050, 3067, 3090, 3095, 3108, 3118, 3163, 3191
Zero-point energy: 395 kJ/mol
Entropy at 298.15 K (vibrations below 60 cm^-1 counted as 60): 410.4 J/(mol K)
Rotational constants (GHz): 1.470, 0.940, 0.725